Isomers (computed, gas phase, 298.15 K)

**C11H10O2 (±0.6 kcal/mol)**

| isomer | enthalpy above the lowest of these (kcal/mol) |
| --- | --- |
| OCc1cccc2cc(O)ccc12 | 0.0 |
| CC(=O)c1cccc(/C=C/C=O)c1 | 15.7 |
| C=Cc1cc2ccc(CO)cc2o1 | 22.2 |
| Oc1cc2ccc(C3CC3)cc2o1 | 28.0 |
| C=Cc1cc2ccc(OC)cc2o1 | 28.7 |
| CC#Cc1cccc(OC(C)=O)c1 | 31.2 |
| C#CCc1cccc(OC(C)=O)c1 | 37.5 |
| CC(=O)OC#CCc1ccccc1 | 48.3 |
| O=C/C=C/C=C/C=C/c1ccco1 | 49.5 |
| C#CCOc1cccc(C(C)=O)c1 | 53.9 |
| C#CC/C=C/C(=O)Cc1ccco1 | 73.5 |
| C#CC[C@H]1O[C@H]1Oc1ccccc1 | 76.4 |

**C14H13NO (±0.7 kcal/mol)**

| isomer | enthalpy above the lowest of these (kcal/mol) |
| --- | --- |
| CC(=O)Nc1cccc(-c2ccccc2)c1 | 0.0 |
| CC(=O)Nc1ccc(-c2ccccc2)cc1 | 0.2 |
| Cc1cccc(C(=O)Nc2ccccc2)c1 | 1.9 |
| C=Cc1ccc2ccc(NC(C)=O)cc2c1 | 7.3 |
| CC(=O)c1cccc(Cc2ccccc2)n1 | 12.8 |
| CC(=O)c1ccc(Cc2ccccc2)cn1 | 14.5 |
| CC(=O)c1ncccc1Cc1ccccc1 | 16.5 |
| O=Cc1cccc(NCc2ccccc2)c1 | 21.9 |
| N=C(COc1ccccc1)c1ccccc1 | 31.6 |
| Nc1ccc(/C=C\Oc2ccccc2)cc1 | 32.0 |
| N#C[C@H](CCc1ccccc1)c1ccco1 | 35.5 |
| C(=C/Oc1ccccc1)/Cc1ccncc1 | 40.9 |

**C7H11ClO (±0.19 kcal/mol)**

| isomer | enthalpy above the lowest of these (kcal/mol) |
| --- | --- |
| O/C(=C\CCl)CC1CC1 | 0.0 |
| O/C(=C/CCl)CC1CC1 | 1.3 |

**C8H6BrN3O (±0.6 kcal/mol)**

| isomer | enthalpy above the lowest of these (kcal/mol) |
| --- | --- |
| NC(=O)c1nc2ccc(Br)cc2[nH]1 | 0.0 |
| NC(=O)c1ccc2nc(Br)[nH]c2c1 | 7.2 |
| N#Cc1ccc(NC(=O)NBr)cc1 | 37.0 |